Relaxed molecules: calculated positions (Å); atoms in the order of the SMILES, hydrogens last

Cc1ccc(/C=C(/S)C2CC2)cc1

Bonds of each atom but hydrogen, with their lengths:
C1: C2 1.502, H14 1.088, H15 1.089, H16 1.091
C2: C1 1.502, C3 1.396, C13 1.395
C3: C2 1.396, C4 1.388, H17 1.082
C4: C3 1.388, C5 1.398, H18 1.081
C5: C4 1.398, C6 1.468, C12 1.399
C6: C5 1.468, C7 1.345, H19 1.085
C7: C6 1.345, S8 1.771, C9 1.484
S8: C7 1.771, H20 1.338
C9: C7 1.484, C10 1.511, C11 1.499, H21 1.083
C10: C9 1.511, C11 1.503, H22 1.080, H23 1.079
C11: C9 1.499, C10 1.503, H24 1.078, H25 1.080
C12: C5 1.399, C13 1.388, H26 1.083
C13: C2 1.395, C12 1.388, H27 1.082

Angles: C1–C2–C3 121°, C1–C2–C13 121°, C3–C2–C13 118°, C2–C3–C4 121°, C3–C4–C5 121°, C4–C5–C6 123°, C4–C5–C12 118°, C6–C5–C12 119°, C5–C6–C7 127°, C6–C7–S8 117°, C6–C7–C9 127°, S8–C7–C9 116°, C7–C9–C10 118°, C7–C9–C11 121°, C10–C9–C11 60°, C9–C10–C11 60°, C9–C11–C10 60°, C5–C12–C13 121°, C2–C13–C12 121°

C6=C7 E: C5 and S8 on opposite sides

C1: at (0.866, 4.167, -0.475)
C2: at (0.264, 2.822, -0.184)
C3: at (0.947, 1.878, 0.584)
C4: at (0.383, 0.644, 0.876)
C5: at (-0.889, 0.308, 0.404)
C6: at (-1.534, -0.978, 0.694)
C7: at (-0.943, -2.182, 0.799)
S8: at (-1.924, -3.513, 1.434)
C9: at (0.467, -2.517, 0.481)
C10: at (0.730, -3.385, -0.728)
C11: at (1.142, -1.940, -0.727)
C12: at (-1.583, 1.264, -0.345)
C13: at (-1.012, 2.494, -0.642)
H14: at (1.951, 4.134, -0.406)
H15: at (0.596, 4.509, -1.473)
H16: at (0.511, 4.914, 0.237)
H17: at (1.933, 2.116, 0.962)
H18: at (0.927, -0.063, 1.487)
H19: at (-2.608, -0.939, 0.844)
H20: at (-1.310, -4.488, 0.754)
H21: at (1.093, -2.727, 1.339)
H22: at (-0.123, -3.649, -1.336)
H23: at (1.495, -4.142, -0.650)
H24: at (0.567, -1.261, -1.336)
H25: at (2.193, -1.706, -0.649)
H26: at (-2.576, 1.032, -0.709)
H27: at (-1.563, 3.210, -1.237)

C/N=C(\CCO)C(N)=O

Bonds of each atom but hydrogen, with their lengths:
C1: N2 1.455, H10 1.085, H11 1.092, H12 1.090
N2: C1 1.455, C3 1.273
C3: N2 1.273, C4 1.502, C7 1.515
C4: C3 1.502, C5 1.530, H13 1.091, H14 1.089
C5: C4 1.530, O6 1.409, H15 1.090, H16 1.094
O6: C5 1.409, H17 0.965
C7: C3 1.515, N8 1.341, O9 1.225
N8: C7 1.341, H18 1.002, H19 1.005
O9: C7 1.225

Angles: C1–N2–C3 119°, N2–C3–C4 128°, N2–C3–C7 117°, C4–C3–C7 116°, C3–C4–C5 113°, C4–C5–O6 113°, C3–C7–N8 115°, C3–C7–O9 121°, N8–C7–O9 124°

N2=C3 E: C1 and C7 on opposite sides

C1: at (-0.613, 1.472, 1.755)
N2: at (0.359, 0.450, 1.398)
C3: at (0.467, 0.102, 0.178)
C4: at (-0.301, 0.627, -1.001)
C5: at (-1.539, -0.212, -1.325)
O6: at (-1.252, -1.580, -1.502)
C7: at (1.488, -0.974, -0.132)
N8: at (2.272, -1.321, 0.899)
O9: at (1.569, -1.458, -1.254)
H10: at (-0.656, 1.554, 2.836)
H11: at (-0.315, 2.441, 1.350)
H12: at (-1.609, 1.237, 1.380)
H13: at (-0.613, 1.655, -0.813)
H14: at (0.359, 0.625, -1.867)
H15: at (-2.262, -0.140, -0.512)
H16: at (-2.007, 0.203, -2.222)
H17: at (-0.325, -1.668, -1.757)
H18: at (2.912, -2.084, 0.787)
H19: at (2.066, -0.929, 1.801)